## Computed reaction enthalpies from bond strengths (gas phase, 298.15 K, bond dissociation enthalpies in kJ/mol, from a machine-learned potential, ±2 kJ/mol)

CN(C)CCCC1CC1 + C -> CC1CC1 + CCCN(C)C: ΔH 14.8 kJ/mol
  broken: C-C in CN(C)CCCC1CC1 412.6, C-H in C 438.0
  formed: C-C in CC1CC1 412.3, C-H in CCCN(C)C 423.5